Electron affinities of radicals, calculated (gas phase, 298.15 K, ±0.5 kcal/mol)

| radical | anion | electron affinity (kcal/mol) |
| --- | --- | --- |
| [CH2]S(=O)(=O)OC(C)CCCc1ccccc1 | [CH2-]S(=O)(=O)OC(C)CCCc1ccccc1 | 60.4 |
| O=C[C]1CCCC(Cl)C1 | O=C[C-]1CCCC(Cl)C1 | 45.6 |
| C=CCC(C(=O)[N]CC1CC1)[N+](=O)[O-] | C=CCC(C(=O)[N-]CC1CC1)[N+](=O)[O-] | 79.5 |
| COC[N]C(=O)C(N)N | COC[N-]C(=O)C(N)N | 72.1 |
| COCNC(=O)[C](N)N | COCNC(=O)[C-](N)N | 21.9 |
| COCNC(=O)C([NH])N | COCNC(=O)C([NH-])N | 41.2 |
| CC(C)(C)[C](O)C(=O)OCBr | CC(C)(C)[C-](O)C(=O)OCBr | 41.3 |
| CC(C)(C)C([O])C(=O)OCBr | CC(C)(C)C([O-])C(=O)OCBr | 63.2 |